Isomers (computed, isolated molecules, 298.15 K):

**C7H9FN2O3 (±2 kJ/mol)**

isomer,ΔH relative to the lowest isomer listed (kJ/mol)
CC(=O)N[C@@H]1C(=O)NC(=O)[C@H]1CF,0
CNc1c(C(=O)O)[nH]c(OC)c1F,190
COc1nnoc1[C@@](C)(F)CC=O,387
C[C@@H]1[C@@H](F)CCO[C@@]1(C#N)[N+](=O)[O-],464

**C8H7BF2N6O5S (±1.4 kJ/mol)**

isomer,ΔH relative to the lowest isomer listed (kJ/mol)
O=S(=O)(c1c(/C=N/O)n[nH]c1B(O)O)C(F)(F)c1nccnn1,0
O=S(=O)(c1c(/C=N\O)n[nH]c1B(O)O)C(F)(F)c1nccnn1,0

**C16H27N5OS (±1.4 kJ/mol)**

isomer,ΔH relative to the lowest isomer listed (kJ/mol)
NCc1cnc(NC[C@@H]2CCC[C@H]3SCCCC[C@@H]23)n1C(N)=O,0
NCc1cnc(NC[C@@H]2CCC[C@@H]3SCCCC[C@H]23)n1C(N)=O,1
NCc1cnc(NC[C@@H]2CCC[C@@H]3SCCCC[C@@H]23)n1C(N)=O,2
NCc1cnc(NC[C@@H]2CCC[C@H]3SCCCC[C@H]23)n1C(N)=O,9

**C7H11NO2 (±1.9 kJ/mol)**

isomer,ΔH relative to the lowest isomer listed (kJ/mol)
C=C(C)CO/C=C/C(N)=O,0
COC(=O)[C@@H]1C=C1N(C)C,166
CC#CC[C@@](N)(O)[C@H]1CO1,173

**C6H7F2NO3 (±0.9 kJ/mol)**

isomer,ΔH relative to the lowest isomer listed (kJ/mol)
O=C(O)C/C=N/C(=O)CC(F)F,0
O=C(O)C/C=N\C(=O)CC(F)F,4

**C16H22N2O2Si (±4 kJ/mol)**

isomer,ΔH relative to the lowest isomer listed (kJ/mol)
C#CC[Si@@](C)(CC(C)C)c1cccc(C(N)=O)c1C(N)=O,0
CC[Si](C)(C)[C@@H](c1cccnn1)c1cccc(O)c1CO,59

**C12H15NO2 (±1 kJ/mol)**

isomer,ΔH relative to the lowest isomer listed (kJ/mol)
O=C(O)C[C@@H]1CC[C@@H](c2ccncc2)C1,0
O=C(O)C[C@@H]1CC[C@H](c2ccncc2)C1,0

**C16H18N2 (±1.2 kJ/mol)**

isomer,ΔH relative to the lowest isomer listed (kJ/mol)
C[C@@H](c1ccnnc1)[C@@H]1CCc2ccccc2C1,0
C[C@@H](c1ccnnc1)[C@H]1CCc2ccccc2C1,1